Calculated positions (Å) and forces (kcal/mol/Å, ±0.2), a distorted molecule. Atoms in the order of the SMILES, hydrogens last

**O=C/C=C\c1cccc(O)c1**

Energy above the relaxed shape: 41.8 kcal/mol

19
positions, forces
O -2.751 -2.981 1.129 -44.7 -52.6 9.8
C -2.069 -2.064 0.882 96.3 76.2 -1.8
C -2.528 -0.709 0.444 -127.6 -75.8 21.3
C -1.858 0.263 -0.050 56.7 96.8 -25.1
C -0.393 0.303 -0.232 51.3 -38.6 -8.4
C 0.336 -0.773 -0.762 -3.5 -16.1 -22.5
C 1.812 -0.729 -0.968 -95.5 -47.3 -0.1
C 2.463 0.318 -0.522 -29.2 77.3 28.3
C 1.670 1.454 0.041 222.6 -4.5 -23.4
O 2.522 2.552 0.372 -75.0 28.7 28.6
C 0.430 1.405 0.198 -197.0 11.7 10.7
H -0.896 -2.067 1.050 -40.8 -7.7 -5.0
H -3.702 -0.588 0.464 55.7 -7.6 4.0
H -2.379 1.236 -0.254 10.9 -23.8 2.2
H -0.232 -1.680 -1.147 20.2 29.8 11.3
H 2.251 -1.593 -1.445 5.3 2.9 1.4
H 3.492 0.419 -0.647 35.4 8.5 0.1
H 1.915 3.292 0.829 46.5 -58.7 -36.4
H -0.170 2.256 0.533 12.3 0.8 4.8